Computed isomers (gas phase, 298.15 K)

**C19H33NS (±1.3 kJ/mol)**

isomer                                                 ΔH relative to the lowest isomer listed (kJ/mol)
C1CC[C@]2(CC[C@@H]3NCC[C@@H]4SCC[C@@H]34)CCCC[C@H]2C1  0.0
C1CC[C@]2(CC[C@@H]3NCC[C@@H]4SCC[C@H]34)CCCC[C@@H]2C1  3.5
C1CC[C@]2(CC[C@@H]3NCC[C@@H]4SCC[C@H]34)CCCC[C@H]2C1   14.8
C1CC[C@]2(CC[C@@H]3NCC[C@H]4SCC[C@@H]34)CCCC[C@@H]2C1  46.2

**C12H12N2O4 (±3 kJ/mol)**

isomer                                      ΔH relative to the lowest isomer listed (kJ/mol)
CC(=O)O[C@@H](CC#N)Cc1ccc([N+](=O)[O-])cc1  0.0
C=C(CO/C=C\c1ccc([N+](=O)[O-])cc1)C(N)=O    107.3

**C6H7BrO (±0.8 kJ/mol)**

isomer                    ΔH relative to the lowest isomer listed (kJ/mol)
O[C@H]1C=C[C@H](Br)C=C1   0.0
O[C@H]1C=C[C@@H](Br)C=C1  0.7